## Bonds broken and formed, computed (isolated molecules, 298.15 K, bond dissociation enthalpies in kJ/mol, machine-learned potential, ±2 kJ/mol)

CP(C)C(=CCF)C1CC1 + hydrogen ([H][H]) -> CPC + FCC=CC1CC1: ΔH -17.0 kJ/mol
  broken: P-C in CP(C)C(=CCF)C1CC1 330.3, H-H in hydrogen ([H][H]) 435.4
  formed: P-H in CPC 335.3, C-H in FCC=CC1CC1 447.4

C=C(OCS(N)(=O)=O)c1ncn[nH]1 + hydrogen fluoride (F) -> NS(=O)(=O)CF + C=C(O)c1ncn[nH]1: ΔH 15.2 kJ/mol
  broken: C-O in C=C(OCS(N)(=O)=O)c1ncn[nH]1 255.4, F-H in hydrogen fluoride (F) 570.3
  formed: C-F in NS(=O)(=O)CF 455.3, O-H in C=C(O)c1ncn[nH]1 355.2